# Calculated enthalpies of homolysis (isolated molecules, 298.15 K, some bonds left out, ±1.9 kJ/mol)

## CPC1CCC1

bond	radicals formed	enthalpy of homolysis (kJ/mol)
C-P	C[PH] + [CH]1CCC1	300
C-P	[CH3] + [PH]C1CCC1	304
P-H	C[P]C1CCC1 + [H]	334
C-H	CP[C]1CCC1 + [H]	396
C-H	[CH2]PC1CCC1 + [H]	406
C-H	CPC1[CH]CC1 + [H]	411
C-H	CPC1C[CH]C1 + [H]	418

## C=CCC(=NO)C(F)F

bond	radicals formed	enthalpy of homolysis (kJ/mol)
N-O	C=CCC(=[N])C(F)F + [OH]	269
C-H	C=C[CH]C(=NO)C(F)F + [H]	339
O-H	C=CCC(=N[O])C(F)F + [H]	355
C-C	[CH2]C=C + ON=[C]C(F)F	359
C-C	[CH]=C + [CH2]C(=NO)C(F)F	368
C-H	C=CCC(=NO)[C](F)F + [H]	394
C-C	C=CC[C]=NO + F[CH]F	413
C-F	C=CCC([CH]F)=NO + [F]	448
C-H	C=[C]CC(=NO)C(F)F + [H]	455
C-H	[CH]=CCC(=NO)C(F)F + [H]	467

## COCOC(=O)CCN

bond	radicals formed	enthalpy of homolysis (kJ/mol)
C-C	[CH2]C(=O)OCOC + [CH2]N	338
C-O	[CH3] + NCCC(=O)OC[O]	346
C-N	[CH2]CC(=O)OCOC + [NH2]	364
C-O	C[O] + [CH2]OC(=O)CCN	372
C-O	[CH2]OC + NCCC([O])=O	378
C-H	COCOC(=O)C[CH]N + [H]	385
C-C	COCO[C]=O + [CH2]CN	394
C-H	COCOC(=O)[CH]CN + [H]	404
C-O	COC[O] + NCC[C]=O	407
C-H	[CH2]OCOC(=O)CCN + [H]	408
C-H	CO[CH]OC(=O)CCN + [H]	411
N-H	COCOC(=O)CC[NH] + [H]	425

## [O-][O+]=CB(O)O

bond	radicals formed	enthalpy of homolysis (kJ/mol)
O-H	[O]B(O)C=[O+][O-] + [H]	477
B-O	[O-][O+]=C[B]O + [OH]	650

## N#CC1CNC1=O

bond	radicals formed	enthalpy of homolysis (kJ/mol)
C-H	N#C[C]1CNC1=O + [H]	394
C-H	N#CC1[CH]NC1=O + [H]	414
N-H	N#CC1C[N]C1=O + [H]	459
C-C	[C]#N + O=C1[CH]CN1	492

## C=CCCC[N+](C)(C)[O-]

bond	radicals formed	enthalpy of homolysis (kJ/mol)
C-C	[CH2]C=C + [CH2]C[N+](C)(C)[O-]	311
C-H	C=C[CH]CC[N+](C)(C)[O-] + [H]	363
C-C	[CH2]CC=C + [CH2][N+](C)(C)[O-]	379
C-H	C=CC[CH]C[N+](C)(C)[O-] + [H]	408
C-C	[CH]=C + [CH2]CC[N+](C)(C)[O-]	419
C-H	C=CCC[CH][N+](C)(C)[O-] + [H]	419
C-H	[CH2][N+](C)([O-])CCCC=C + [H]	425
C-H	C=[C]CCC[N+](C)(C)[O-] + [H]	450
C-H	[CH]=CCCC[N+](C)(C)[O-] + [H]	460

## Cc1ccncc1Cl

bond	radicals formed	enthalpy of homolysis (kJ/mol)
C-H	[CH2]c1ccncc1Cl + [H]	382
C-Cl	Cc1[c]cncc1 + [Cl]	407
C-C	[CH3] + Clc1[c]ccnc1	445
C-H	Cc1c[c]ncc1Cl + [H]	452
C-H	Cc1ccn[c]c1Cl + [H]	454
C-H	Cc1[c]cncc1Cl + [H]	473

## CN(C)COCCN

bond	radicals formed	enthalpy of homolysis (kJ/mol)
C-N	[CH3] + C[N]COCCN	335
C-C	[CH2]OCN(C)C + [CH2]N	335
C-N	C[N]C + [CH2]OCCN	337
C-O	[CH2]N(C)C + NCC[O]	342
C-O	CN(C)C[O] + [CH2]CN	362
C-N	[CH2]COCN(C)C + [NH2]	365
C-H	CN(C)COC[CH]N + [H]	384
C-H	CN(C)[CH]OCCN + [H]	391
C-H	[CH2]N(C)COCCN + [H]	391
C-H	CN(C)CO[CH]CN + [H]	398
N-H	CN(C)COCC[NH] + [H]	421